Calculated vibrations of CSCC(=O)CSC, C5H10OS2 (gas phase, harmonic)

Frequencies (harmonic, cm-1): 46, 52, 81, 119, 147, 148, 165, 196, 268, 299, 402, 501, 638, 693, 731, 745, 806, 822, 878, 910, 983, 986, 1006, 1024, 1104, 1172, 1228, 1235, 1302, 1364, 1365, 1458, 1460, 1474, 1474, 1490, 1491, 1748, 3049, 3050, 3073, 3074, 3140, 3142, 3144, 3145, 3152, 3153
Zero-point energy: 377.6 kJ/mol
Entropy at 298.15 K (vibrations below 60 cm^-1 counted as 60): 429.2 J/(mol K)
Rotational constants (GHz): 3.267, 0.703, 0.629